## Conformers (computed, gas phase, atoms numbered as in the SMILES, hydrogens last, ±0.4 kJ/mol)

### O[C@H]([C@H]1CCC[C@@H]2SCC[C@H]2C1)[C@]12CCC[C@@H]1CNCC2

conformer: shape, ΔE (kJ/mol)
1: H22-O1-C2-C3 -63°; O1-C2-C3-C4 -62°; O1-C2-C13-C14 27°; C2 on C13 axial; C14 on C13 equatorial; C16 on C17 equatorial, 0.00
2: H22-O1-C2-C3 69°; O1-C2-C3-C4 -65°; O1-C2-C13-C14 31°; C2 on C13 axial; C14 on C13 equatorial; C16 on C17 equatorial, 1.42
3: H22-O1-C2-C3 -161°; O1-C2-C3-C4 -63°; O1-C2-C13-C14 31°; C2 on C13 axial; C14 on C13 equatorial; C16 on C17 equatorial, 4.45
4: H22-O1-C2-C3 121°; O1-C2-C3-C4 -40°; O1-C2-C13-C14 -174°; hydrogen bond O1-H···N19 1.78 Å, 5.07
5: H22-O1-C2-C3 -55°; O1-C2-C3-C4 65°; O1-C2-C13-C14 82°; C2 on C13 axial; C14 on C13 equatorial; C16 on C17 equatorial, 8.95

### O[C@H]([C@H]1CCC[C@@H]2SCC[C@H]2C1)[C@@]12CCC[C@H]1CNCC2

1: H22-O1-C2-C3 165°; O1-C2-C3-C4 -67°; O1-C2-C13-C14 161°; hydrogen bond O1-H···N19 1.80 Å, 0.00
2: H22-O1-C2-C3 165°; O1-C2-C3-C4 -66°; O1-C2-C13-C14 161°; hydrogen bond O1-H···N19 1.81 Å, 0.38
3: H22-O1-C2-C3 93°; O1-C2-C3-C4 -40°; O1-C2-C13-C14 -149°; hydrogen bond O1-H···N19 1.84 Å, 5.23
4: H22-O1-C2-C3 57°; O1-C2-C3-C4 -43°; O1-C2-C13-C14 -154°; C2 on C13 axial; C14 on C13 equatorial; C16 on C17 equatorial, 15.71
5: H22-O1-C2-C3 158°; O1-C2-C3-C4 151°; O1-C2-C13-C14 166°; hydrogen bond O1-H···N19 1.78 Å, 17.23

### C=C[C@H](CC(=O)O)OC/C=C\F

1: C1-C2-C3-C4 -123°; C2-C3-C4-C5 173°; C3-C4-C5-O6 -35°; C4-C5-O7-H19 178°; C2-C3-O8-C9 -79°, 0.00
2: C1-C2-C3-C4 -112°; C2-C3-C4-C5 175°; C3-C4-C5-O6 -26°; C4-C5-O7-H19 178°; C2-C3-O8-C9 -105°, 2.55
3: C1-C2-C3-C4 105°; C2-C3-C4-C5 65°; C3-C4-C5-O6 10°; C4-C5-O7-H19 -178°; C2-C3-O8-C9 -80°, 2.70
4: C1-C2-C3-C4 -119°; C2-C3-C4-C5 174°; C3-C4-C5-O6 -137°; C4-C5-O7-H19 -4°; C2-C3-O8-C9 -71°; hydrogen bond O7-H···O8 1.79 Å, 2.94
5: C1-C2-C3-C4 108°; C2-C3-C4-C5 179°; C3-C4-C5-O6 136°; C4-C5-O7-H19 180°; C2-C3-O8-C9 -84°, 3.54